## Isomers, computed (isolated molecules, 298.15 K, ±0.2 kcal/mol)

### C9H17NO3S

| isomer | enthalpy above the lowest of these (kcal/mol) |
| --- | --- |
| CC(=O)N[C@H]1CCC[C@H](S(C)(=O)=O)C1 | 0.8 |
| CC(=O)N[C@H]1CCC[C@@H](S(C)(=O)=O)C1 | 0.0 |

### C7H12O2

| isomer | enthalpy above the lowest of these (kcal/mol) |
| --- | --- |
| CC/C(C)=C\CC(=O)O | 0.3 |
| CC/C(C)=C/CC(=O)O | 0.0 |